## Bond dissociation enthalpy by substituent, calculated (isolated molecules, 298.15 K, ±0.5 kcal/mol)

substituent      molecule          product                    bond dissociation enthalpy (kcal/mol)
phenyl           NCCC(O)Cc1ccccc1  NC[CH]C(O)Cc1ccccc1 + [H]  101.4
chloro           NCCC(O)CCl        NC[CH]C(O)CCl + [H]        101.0
amino            NCCC(O)CN         NC[CH]C(O)CN + [H]         101.1
bromo            NCCC(O)CBr        NC[CH]C(O)CBr + [H]        101.5
methylthio       CSCC(O)CCN        CSCC(O)[CH]CN + [H]        101.2
methoxycarbonyl  COC(=O)CC(O)CCN   COC(=O)CC(O)[CH]CN + [H]   101.6
fluoro           NCCC(O)CF         NC[CH]C(O)CF + [H]         101.2
H                CC(O)CCN          CC(O)[CH]CN + [H]          101.1
cyano            N#CCC(O)CCN       N#CCC(O)[CH]CN + [H]       100.5
trifluoromethyl  NCCC(O)CC(F)(F)F  NC[CH]C(O)CC(F)(F)F + [H]  100.2
ethyl            CCCC(O)CCN        CCCC(O)[CH]CN + [H]        101.0
mercapto         NCCC(O)CS         NC[CH]C(O)CS + [H]         100.9

substituent     molecule                       product                                 bond dissociation enthalpy (kcal/mol)
methyl          CC(=O)ON1CCC(C)CC1=O           CC(=O)ON1[CH]CC(C)CC1=O + [H]           93.6
carboxy         CC(=O)ON1CCC(C(=O)O)CC1=O      CC(=O)ON1[CH]CC(C(=O)O)CC1=O + [H]      93.7
cyano           CC(=O)ON1CCC(C#N)CC1=O         CC(=O)ON1[CH]CC(C#N)CC1=O + [H]         93.7
methylthio      CSC1CCN(OC(C)=O)C(=O)C1        CSC1C[CH]N(OC(C)=O)C(=O)C1 + [H]        92.4
carbamoyl       CC(=O)ON1CCC(C(N)=O)CC1=O      CC(=O)ON1[CH]CC(C(N)=O)CC1=O + [H]      92.5
benzyl          CC(=O)ON1CCC(Cc2ccccc2)CC1=O   CC(=O)ON1[CH]CC(Cc2ccccc2)CC1=O + [H]   93.1
methylsulfonyl  CC(=O)ON1CCC(S(C)(=O)=O)CC1=O  CC(=O)ON1[CH]CC(S(C)(=O)=O)CC1=O + [H]  93.9
hydroxymethyl   CC(=O)ON1CCC(CO)CC1=O          CC(=O)ON1[CH]CC(CO)CC1=O + [H]          93.4
dimethylamino   CC(=O)ON1CCC(N(C)C)CC1=O       CC(=O)ON1[CH]CC(N(C)C)CC1=O + [H]       93.8
mercapto        CC(=O)ON1CCC(S)CC1=O           CC(=O)ON1[CH]CC(S)CC1=O + [H]           92.4
formyl          CC(=O)ON1CCC(C=O)CC1=O         CC(=O)ON1[CH]CC(C=O)CC1=O + [H]         93.8
methoxy         COC1CCN(OC(C)=O)C(=O)C1        COC1C[CH]N(OC(C)=O)C(=O)C1 + [H]        93.8